Calculated positions (Å), molecules relaxed and distorted. Atoms in the order of the SMILES, hydrogens last

## C/C=C\S(C)(=O)=O

Relaxed:
C1: at (1.386, 1.234, -0.803)
C2: at (1.377, -0.257, -0.734)
C3: at (0.623, -1.053, 0.028)
S4: at (-0.569, -0.520, 1.208)
C5: at (-1.992, -0.154, 0.226)
O6: at (-0.143, 0.704, 1.821)
O7: at (-0.875, -1.663, 2.017)
H8: at (0.695, 1.691, -0.105)
H9: at (1.152, 1.550, -1.820)
H10: at (2.388, 1.601, -0.581)
H11: at (2.070, -0.762, -1.399)
H12: at (0.700, -2.130, -0.019)
H13: at (-2.765, 0.159, 0.925)
H14: at (-2.298, -1.050, -0.305)
H15: at (-1.750, 0.652, -0.462)

5481 meV higher:
C1: at (1.481, 1.310, -0.881)
C2: at (1.423, -0.483, -0.772)
C3: at (0.576, -1.099, -0.091)
S4: at (-0.683, -0.614, 1.161)
C5: at (-1.949, -0.077, 0.305)
O6: at (-0.187, 0.739, 1.860)
O7: at (-0.891, -1.614, 1.903)
H8: at (0.773, 1.706, -0.044)
H9: at (1.260, 1.433, -1.776)
H10: at (2.326, 1.673, -0.591)
H11: at (2.264, -0.759, -1.359)
H12: at (0.948, -2.048, -0.091)
H13: at (-2.839, 0.217, 0.829)
H14: at (-2.295, -0.968, -0.250)
H15: at (-1.716, 0.487, -0.538)

## CCCN(C)C(=O)Cc1ccc(C(F)(F)F)cc1

1893 meV higher:
C1: at (0.188, -2.396, -1.630)
C2: at (-0.733, -1.108, -1.370)
C3: at (-1.661, -1.419, -0.162)
N4: at (-2.522, -0.217, 0.137)
C5: at (-3.546, 0.021, -0.789)
C6: at (-2.225, 0.644, 1.070)
O7: at (-2.895, 1.660, 1.168)
C8: at (-1.097, 0.404, 2.151)
C9: at (0.202, 0.682, 1.499)
C10: at (0.473, 1.812, 0.738)
C11: at (1.605, 2.057, 0.212)
C12: at (2.683, 1.117, 0.156)
C13: at (3.972, 1.363, -0.565)
F14: at (4.290, 2.729, -0.581)
F15: at (3.836, 0.998, -1.847)
F16: at (5.061, 0.733, 0.008)
C17: at (2.542, -0.079, 0.877)
C18: at (1.258, -0.296, 1.526)
H19: at (0.873, -2.217, -2.464)
H20: at (-0.462, -3.238, -1.799)
H21: at (0.815, -2.510, -0.713)
H22: at (-1.305, -0.973, -2.266)
H23: at (-0.171, -0.270, -1.212)
H24: at (-1.052, -1.686, 0.722)
H25: at (-2.264, -2.280, -0.369)
H26: at (-3.199, 0.608, -1.560)
H27: at (-3.947, -0.883, -1.181)
H28: at (-4.343, 0.544, -0.362)
H29: at (-1.133, -0.604, 2.458)
H30: at (-1.295, 1.100, 2.906)
H31: at (-0.335, 2.577, 0.733)
H32: at (1.807, 2.959, -0.350)
H33: at (3.233, -0.806, 0.856)
H34: at (1.140, -1.134, 2.046)

Relaxed:
C1: at (0.180, -2.361, -1.610)
C2: at (-0.727, -1.165, -1.362)
C3: at (-1.638, -1.410, -0.165)
N4: at (-2.500, -0.285, 0.155)
C5: at (-3.547, 0.027, -0.803)
C6: at (-2.237, 0.644, 1.112)
O7: at (-2.880, 1.682, 1.200)
C8: at (-1.096, 0.374, 2.084)
C9: at (0.243, 0.650, 1.444)
C10: at (0.452, 1.851, 0.762)
C11: at (1.662, 2.103, 0.133)
C12: at (2.680, 1.155, 0.185)
C13: at (3.964, 1.406, -0.546)
F14: at (4.289, 2.703, -0.557)
F15: at (3.885, 1.018, -1.829)
F16: at (4.989, 0.740, -0.005)
C17: at (2.491, -0.037, 0.872)
C18: at (1.275, -0.282, 1.498)
H19: at (0.821, -2.197, -2.474)
H20: at (-0.403, -3.266, -1.792)
H21: at (0.822, -2.544, -0.749)
H22: at (-1.334, -0.965, -2.246)
H23: at (-0.128, -0.271, -1.176)
H24: at (-1.035, -1.659, 0.704)
H25: at (-2.276, -2.274, -0.365)
H26: at (-3.177, 0.648, -1.620)
H27: at (-3.931, -0.906, -1.212)
H28: at (-4.342, 0.565, -0.299)
H29: at (-1.125, -0.643, 2.471)
H30: at (-1.264, 1.058, 2.914)
H31: at (-0.345, 2.583, 0.719)
H32: at (1.817, 3.035, -0.393)
H33: at (3.287, -0.765, 0.918)
H34: at (1.128, -1.212, 2.032)